## Computed vibrations (gas phase, harmonic)

### COC(=O)CC(=S)OCC(C)(C)C, C9H16O3S

Frequencies (harmonic, cm-1): 19, 29, 38, 64, 100, 128, 149, 167, 197, 217, 232, 253, 266, 269, 303, 337, 356, 368, 413, 420, 497, 545, 588, 608, 724, 779, 817, 913, 937, 939, 951, 958, 960, 965, 1031, 1051, 1072, 1084, 1181, 1186, 1201, 1224, 1237, 1259, 1280, 1303, 1323, 1347, 1383, 1401, 1405, 1410, 1437, 1456, 1479, 1486, 1491, 1494, 1497, 1497, 1509, 1513, 1514, 1528, 1803, 3027, 3029, 3034, 3042, 3067, 3070, 3095, 3101, 3105, 3106, 3111, 3118, 3123, 3147, 3151, 3184
Zero-point energy: 153.1 kcal/mol
Entropy at 298.15 K (vibrations below 60 cm^-1 counted as 60): 525.3 J/(mol K)
Rotational constants (GHz): 0.970, 0.388, 0.313

### C/C(O)=C\c1ccc(Cl)cc1, C9H9ClO

Frequencies (harmonic, cm-1): 51, 73, 101, 175, 208, 275, 308, 331, 393, 419, 434, 464, 495, 502, 535, 642, 702, 733, 807, 829, 842, 862, 907, 966, 982, 1028, 1034, 1066, 1121, 1121, 1198, 1206, 1230, 1277, 1305, 1331, 1400, 1428, 1462, 1490, 1493, 1532, 1609, 1644, 1722, 3049, 3115, 3130, 3161, 3181, 3194, 3211, 3212, 3821
Zero-point energy: 98.4 kcal/mol
Entropy at 298.15 K (vibrations below 60 cm^-1 counted as 60): 422.0 J/(mol K)
Rotational constants (GHz): 3.290, 0.393, 0.362

### O=C([C@]12CCCC[C@H]1CCCN2)[C@]12CNCS[C@H]1[C@H]1CCC[C@H]1S2, C19H30N2OS2

Frequencies (harmonic, cm-1): 18, 40, 65, 75, 105, 110, 119, 139, 156, 166, 177, 184, 217, 232, 247, 252, 303, 314, 333, 341, 354, 369, 385, 392, 406, 413, 444, 458, 466, 478, 506, 526, 543, 597, 604, 619, 637, 685, 693, 714, 749, 750, 782, 803, 810, 829, 839, 854, 865, 877, 886, 898, 908, 914, 921, 930, 940, 949, 955, 982, 989, 1012, 1019, 1029, 1036, 1039, 1060, 1065, 1074, 1084, 1097, 1101, 1118, 1129, 1139, 1145, 1168, 1175, 1182, 1186, 1186, 1212, 1216, 1218, 1232, 1234, 1253, 1266, 1274, 1291, 1295, 1304, 1308, 1313, 1314, 1322, 1324, 1343, 1349, 1353, 1359, 1360, 1362, 1369, 1378, 1380, 1392, 1393, 1397, 1399, 1409, 1468, 1485, 1486, 1489, 1492, 1494, 1496, 1496, 1502, 1506, 1510, 1513, 1515, 1520, 1731, 2954, 3018, 3023, 3027, 3030, 3036, 3036, 3038, 3039, 3042, 3060, 3062, 3063, 3066, 3067, 3071, 3073, 3077, 3078, 3089, 3092, 3101, 3112, 3114, 3118, 3120, 3124, 3129, 3495, 3526
Zero-point energy: 299.6 kcal/mol
Entropy at 298.15 K (vibrations below 60 cm^-1 counted as 60): 625.9 J/(mol K)
Rotational constants (GHz): 0.369, 0.168, 0.144

### O=C([C@]12CCCC[C@H]1CCCN2)[C@]12CNCS[C@H]1[C@@H]1CCC[C@@H]1S2, C19H30N2OS2

Frequencies (harmonic, cm-1): 40, 49, 56, 72, 87, 123, 128, 146, 156, 167, 180, 202, 202, 213, 239, 266, 278, 304, 318, 340, 359, 371, 383, 390, 399, 410, 416, 447, 457, 488, 507, 535, 551, 563, 609, 625, 652, 675, 693, 725, 763, 773, 783, 802, 815, 827, 854, 858, 870, 885, 890, 895, 908, 911, 915, 929, 939, 955, 961, 972, 988, 993, 1021, 1031, 1034, 1045, 1055, 1074, 1082, 1093, 1116, 1117, 1121, 1126, 1132, 1143, 1160, 1176, 1178, 1187, 1190, 1201, 1217, 1221, 1229, 1240, 1244, 1267, 1276, 1289, 1296, 1298, 1300, 1312, 1313, 1321, 1334, 1337, 1344, 1353, 1355, 1357, 1358, 1369, 1372, 1374, 1375, 1384, 1393, 1398, 1400, 1471, 1481, 1482, 1486, 1493, 1495, 1496, 1499, 1505, 1508, 1509, 1513, 1518, 1529, 1711, 3011, 3021, 3032, 3036, 3040, 3040, 3045, 3045, 3048, 3048, 3052, 3056, 3057, 3065, 3066, 3073, 3078, 3085, 3090, 3093, 3095, 3104, 3108, 3110, 3111, 3116, 3119, 3126, 3525, 3547
Zero-point energy: 299.7 kcal/mol
Entropy at 298.15 K (vibrations below 60 cm^-1 counted as 60): 627.6 J/(mol K)
Rotational constants (GHz): 0.309, 0.201, 0.170